## Geometry and vibrations of C[C@@H](C[C@@H]1CO1)OC(=O)CC1CC1, C10H16O3 (computed, gas phase, Å, at the energy minimum)

Harmonic vibrations (cm^-1): 16, 37, 54, 65, 73, 103, 143, 174, 211, 243, 282, 330, 338, 362, 416, 448, 486, 506, 628, 722, 780, 821, 826, 838, 850, 871, 894, 917, 933, 959, 973, 1003, 1018, 1042, 1052, 1079, 1097, 1119, 1134, 1144, 1152, 1159, 1179, 1202, 1204, 1223, 1254, 1256, 1286, 1296, 1326, 1337, 1393, 1401, 1419, 1421, 1458, 1473, 1478, 1484, 1498, 1509, 1520, 1537, 1790, 3044, 3047, 3054, 3075, 3096, 3109, 3120, 3123, 3126, 3141, 3144, 3149, 3180, 3205, 3230, 3243
Zero-point energy: 654 kJ/mol
Entropy at 298.15 K (vibrations below 60 cm^-1 counted as 60): 498.5 J/(mol K)
Rotational constants (GHz): 0.939, 0.583, 0.394

29
C10H16O3
C -3.2200 -0.5155 -0.4654
C -1.9887 0.3315 -0.2304
C -2.0463 1.1108 1.0682
C -0.8685 2.0241 1.2392
C 0.3106 1.6179 1.9958
O -0.6445 2.5236 2.5589
O -0.8271 -0.5243 -0.1312
C -0.2409 -0.8728 -1.2908
O -0.6383 -0.5289 -2.3753
C 0.9765 -1.7238 -1.0417
C 2.0077 -0.9999 -0.2118
C 3.4606 -1.2857 -0.4494
C 2.8717 0.0332 -0.8754
H -4.1001 0.1212 -0.5453
H -3.3651 -1.2063 0.3645
H -3.1197 -1.0813 -1.3887
H -1.8315 1.0016 -1.0760
H -2.0928 0.4202 1.9119
H -2.9647 1.7015 1.0747
H -0.7347 2.7720 0.4633
H 1.2742 2.0547 1.7679
H 0.3241 0.6332 2.4464
H 0.6632 -2.6397 -0.5374
H 1.3876 -1.9889 -2.0139
H 1.7137 -0.7990 0.8084
H 4.1232 -1.2933 0.4019
H 3.7066 -1.9964 -1.2245
H 3.1406 0.9128 -0.3113
H 2.7228 0.1974 -1.9326